**Proton affinities, calculated (isolated molecules, 298.15 K, ±0.5 kcal/mol)**

C1CC(C2CS2)C1:

ion formed,atom,proton affinity (kcal/mol)
C1CC(C2C[SH+]2)C1,S,200.9

C=CPC[Si](C)(C)C:

ion formed,atom,proton affinity (kcal/mol)
C=C[PH2+]C[Si](C)(C)C,P,224.1

COCCCCC1CC1:

ion formed,atom,proton affinity (kcal/mol)
C[OH+]CCCCC1CC1,O,203.6

C=CCCC(O)Br:

ion formed,atom,proton affinity (kcal/mol)
C=CCCC([OH2+])Br,O,188.0

CSCOC(=O)CF:

ion formed,atom,proton affinity (kcal/mol)
CSCOC(=[OH+])CF,O,196.2
C[SH+]COC(=O)CF,S,193.3

CSc1cccnc1O:

ion formed,atom,proton affinity (kcal/mol)
CSc1ccc[nH+]c1O,N,222.8
C[SH+]c1cccnc1O,S,201.5
CSc1cccnc1[OH2+],O,184.1

Oc1cocc1Br:

ion formed,atom,proton affinity (kcal/mol)
[OH2+]c1cocc1Br,O,169.1

Nc1cscc1C=O:

ion formed,atom,proton affinity (kcal/mol)
[NH3+]c1cscc1C=O,N,212.8
Nc1cscc1C=[OH+],O,209.1